## Conformers (computed, isolated molecules, atoms numbered as in the SMILES, hydrogens last, from a machine-learned potential, ±0.004 eV)

### c1ccc2ncc(CCC[C@H]3CC[C@H]4CCCC[C@@H]34)cc2c1

conformer: shape | relative energy (eV)
- 1: C6-C7-C8-C9 83°; C7-C8-C9-C10 180°; C8-C9-C10-C11 -179°; C9-C10-C11-C12 63°; C13 on C14 axial; C11 on C19 equatorial | 0.000
- 2: C6-C7-C8-C9 82°; C7-C8-C9-C10 -178°; C8-C9-C10-C11 -60°; C9-C10-C11-C12 -178°; C13 on C14 axial; C11 on C19 equatorial | 0.003
- 3: C6-C7-C8-C9 -89°; C7-C8-C9-C10 177°; C8-C9-C10-C11 61°; C9-C10-C11-C12 59°; C13 on C14 axial; C11 on C19 equatorial | 0.020
- 4: C6-C7-C8-C9 75°; C7-C8-C9-C10 -175°; C8-C9-C10-C11 -81°; C9-C10-C11-C12 68°; C13 on C14 axial; C11 on C19 equatorial | 0.075
- 5: C6-C7-C8-C9 -70°; C7-C8-C9-C10 -63°; C8-C9-C10-C11 176°; C9-C10-C11-C12 178° | 0.125

### c1ccc2ncc(CCC[C@H]3CC[C@@H]4CCCC[C@@H]43)cc2c1

- 1: C6-C7-C8-C9 -122°; C7-C8-C9-C10 51°; C8-C9-C10-C11 56°; C9-C10-C11-C12 66°; C13 on C14 equatorial; C11 on C19 axial | 0.000
- 2: C6-C7-C8-C9 97°; C7-C8-C9-C10 -63°; C8-C9-C10-C11 180°; C9-C10-C11-C12 69°; C13 on C14 equatorial; C11 on C19 axial | 0.017
- 3: C6-C7-C8-C9 -74°; C7-C8-C9-C10 178°; C8-C9-C10-C11 -176°; C9-C10-C11-C12 68°; C13 on C14 equatorial; C11 on C19 axial | 0.022
- 4: C6-C7-C8-C9 -168°; C7-C8-C9-C10 177°; C8-C9-C10-C11 70°; C9-C10-C11-C12 68°; C13 on C14 equatorial; C11 on C19 axial | 0.069
- 5: C6-C7-C8-C9 -176°; C7-C8-C9-C10 179°; C8-C9-C10-C11 -178°; C9-C10-C11-C12 66°; C13 on C14 axial; C11 on C19 equatorial | 0.081

### c1ccc2ncc(COc3nnco3)cc2c1

- 1: C6-C7-C8-O9 -80°; C7-C8-O9-C10 -81°; C8-O9-C10-N11 -5° | 0.000
- 2: C6-C7-C8-O9 -78°; C7-C8-O9-C10 -79°; C8-O9-C10-N11 -7° | 0.000
- 3: C6-C7-C8-O9 104°; C7-C8-O9-C10 -79°; C8-O9-C10-N11 -5° | 0.042
- 4: C6-C7-C8-O9 -72°; C7-C8-O9-C10 -179°; C8-O9-C10-N11 0° | 0.055

### c1ccc2ncc(NCc3cncnn3)cc2c1

- 1: C6-C7-N8-C9 169°; C7-N8-C9-C10 78°; N8-C9-C10-C11 38° | 0.000
- 2: C6-C7-N8-C9 -168°; C7-N8-C9-C10 169°; N8-C9-C10-C11 162° | 0.008
- 3: C6-C7-N8-C9 160°; C7-N8-C9-C10 -63°; N8-C9-C10-C11 126° | 0.036
- 4: C6-C7-N8-C9 168°; C7-N8-C9-C10 -59°; N8-C9-C10-C11 -54° | 0.038

### c1ccc2nn(CCCc3nnc[nH]3)cc2c1

- 1: N5-N6-C7-C8 -61°; N6-C7-C8-C9 -74°; C7-C8-C9-C10 57°; C8-C9-C10-N11 -132° | 0.000
- 2: N5-N6-C7-C8 -116°; N6-C7-C8-C9 59°; C7-C8-C9-C10 -80°; C8-C9-C10-N11 -75° | 0.017
- 3: N5-N6-C7-C8 -63°; N6-C7-C8-C9 138°; C7-C8-C9-C10 -66°; C8-C9-C10-N11 175°; hydrogen bond N14-H···N5 1.99 Å | 0.054
- 4: N5-N6-C7-C8 -50°; N6-C7-C8-C9 -57°; C7-C8-C9-C10 124°; C8-C9-C10-N11 129°; hydrogen bond N14-H···N5 2.07 Å | 0.064
- 5: N5-N6-C7-C8 -69°; N6-C7-C8-C9 -60°; C7-C8-C9-C10 -66°; C8-C9-C10-N11 72° | 0.072

### c1ccc2nn(CNc3cn[nH]c3)nc2c1

- 1: N5-N6-C7-N8 -59°; N6-C7-N8-C9 -64°; C7-N8-C9-C10 -179° | 0.000
- 2: N5-N6-C7-N8 58°; N6-C7-N8-C9 63°; C7-N8-C9-C10 -179° | 0.000
- 3: N5-N6-C7-N8 -56°; N6-C7-N8-C9 -64°; C7-N8-C9-C10 -10° | 0.050
- 4: N5-N6-C7-N8 -54°; N6-C7-N8-C9 -62°; C7-N8-C9-C10 -11° | 0.050